Calculated proton affinities (gas phase, 298.15 K, machine-learned potential, ±0.02 eV)

**CSCOc1cccc(C(C)C)c1**

{"ion_formed": "C[SH+]COc1cccc(C(C)C)c1", "atom": "S", "proton_affinity_ev": 8.779}
{"ion_formed": "CSC[OH+]c1cccc(C(C)C)c1", "atom": "O", "proton_affinity_ev": 8.464}

**CSCOc1cccc(C(F)(F)F)c1**

{"ion_formed": "C[SH+]COc1cccc(C(F)(F)F)c1", "atom": "S", "proton_affinity_ev": 8.507}
{"ion_formed": "CSC[OH+]c1cccc(C(F)(F)F)c1", "atom": "O", "proton_affinity_ev": 8.090}